Reaction energies, calculated (isolated molecules, 298.15 K, ±0.03 eV)

reaction: heat of reaction (eV) | Gibbs energy of reaction (eV)
CCCSCC#N + water, O = CCCSCC(N)=O: -0.871 | -0.380
CCCSCC#N + chlorine, ClCl = CC(Cl)CSCC#N + hydrogen chloride, Cl: -1.329 | -1.280
CCCSCC#N + chlorine, ClCl = N#CCSCCCCl + hydrogen chloride, Cl: -1.213 | -1.183
CCCSCC#N + methane, C = acetonitrile, CC#N + CCCSC: 0.017 | -0.051
Fc1ccc2c(Cc3ccccc3)c[nH]c2c1 + chlorine, ClCl = Fc1ccc2c(C(Cl)c3ccccc3)c[nH]c2c1 + hydrogen chloride, Cl: -1.227 | -1.187
Fc1ccc2c(Cc3ccccc3)c[nH]c2c1 + chlorine, ClCl = Fc1ccc2c(Cc3ccccc3)c(Cl)[nH]c2c1 + hydrogen chloride, Cl: -1.226 | -1.203
Fc1ccc2c(Cc3ccccc3)c[nH]c2c1 + chlorine, ClCl = Fc1ccc2c(Cc3ccc(Cl)cc3)c[nH]c2c1 + hydrogen chloride, Cl: -1.282 | -1.246
Fc1ccc2c(Cc3ccccc3)c[nH]c2c1 + methane, C = Cc1c[nH]c2cc(F)ccc12 + toluene, Cc1ccccc1: 0.133 | -0.017
CC=CN(C)CC1CCC1 + hydrogen, [H][H] = CCCN(C)CC1CCC1: -1.006 | -0.628
CC=CN(C)CC1CCC1 + hydrogen chloride, Cl = CC(Cl)CN(C)CC1CCC1: -0.461 | 0.018
CC=CN(C)CC1CCC1 + methane, C = C=CN(C)CC1CCC1 + ethane, CC: 0.146 | 0.114
CC=CN(C)CC1CCC1 + methane, C = methylcyclobutane, CC1CCC1 + CC=CN(C)C: 0.185 | 0.091
C#CC(CC#N)C(=O)O + methanol, CO = C#CC(CC#N)C(=O)OC + water, O: -0.239 | -0.193
C#CC(CC#N)C(=O)O + water, O = C#CC(CC(N)=O)C(=O)O: -0.889 | -0.395
C#CC(CC#N)C(=O)O + methane, C = C#CCCC#N + acetic acid, CC(=O)O: -0.058 | -0.172
C#CC(CC#N)C(=O)O = C#CCCC#N + carbon dioxide, O=C=O: -0.452 | -0.913
C=CCOC(=O)c1cccc(Cl)c1 + water, O = O=C(OCCCO)c1cccc(Cl)c1: -0.544 | -0.004
C=CCOC(=O)c1cccc(Cl)c1 + nitric acid, O[N+](=O)[O-] = C=CCOC(=O)c1cc(Cl)cc([N+](=O)[O-])c1 + water, O: -1.220 | -1.166
C=CCOC(=O)c1cccc(Cl)c1 + bromine, BrBr = O=C(OCC(Br)CBr)c1cccc(Cl)c1: -1.278 | -0.742
C=CCOC(=O)c1cccc(Cl)c1 + hydrogen bromide, Br = O=C(OCCCBr)c1cccc(Cl)c1: -0.806 | -0.305
O=C1CCC(CO)O1 + chlorine, ClCl = O=C1OC(CO)CC1Cl + hydrogen chloride, Cl: -1.127 | -1.101
O=C1CCC(CO)O1 = C=C1CCC(=O)O1 + water, O: 0.340 | -0.151
O=C1CCC(CO)O1 + methane, C = CC1CCC(=O)O1 + methanol, CO: 0.265 | 0.174
O=C1CCC(CO)O1 + chlorine, ClCl = O=C1CCC(Cl)(CO)O1 + hydrogen chloride, Cl: -1.436 | -1.399